Calculated conformers of C#Cc1cc(C=O)c(CC[C@@H](C)c2ncns2)c2c[nH]nc12 (isolated molecules, atoms numbered as in the SMILES, hydrogens last, from a machine-learned potential, ±0.4 kJ/mol)

{"conformer": "1", "shape": "C4-C5-C6-O7 -179°; C5-C8-C9-C10 -73°; C8-C9-C10-C11 -47°; C9-C10-C11-C12 179°; C10-C11-C13-N14 -31°", "relative_energy_kj_per_mol": 0.00}
{"conformer": "2", "shape": "C4-C5-C6-O7 168°; C5-C8-C9-C10 94°; C8-C9-C10-C11 174°; C9-C10-C11-C12 178°; C10-C11-C13-N14 -43°", "relative_energy_kj_per_mol": 0.40}
{"conformer": "3", "shape": "C4-C5-C6-O7 170°; C5-C8-C9-C10 87°; C8-C9-C10-C11 174°; C9-C10-C11-C12 176°; C10-C11-C13-N14 119°", "relative_energy_kj_per_mol": 4.34}
{"conformer": "4", "shape": "C4-C5-C6-O7 171°; C5-C8-C9-C10 80°; C8-C9-C10-C11 67°; C9-C10-C11-C12 163°; C10-C11-C13-N14 141°", "relative_energy_kj_per_mol": 4.72}
{"conformer": "5", "shape": "C4-C5-C6-O7 178°; C5-C8-C9-C10 73°; C8-C9-C10-C11 52°; C9-C10-C11-C12 -77°; C10-C11-C13-N14 36°", "relative_energy_kj_per_mol": 6.20}